**Proton affinities, calculated (gas phase, 298.15 K, from a machine-learned potential, ±0.02 eV)**

CNC1(N)CCC1:

| ion formed | atom | proton affinity (eV) |
| --- | --- | --- |
| C[NH2+]C1(N)CCC1 | N | 9.963 |
| CNC1([NH3+])CCC1 | N | 9.683 |

CNC1(N)CCC1Cl:

| ion formed | atom | proton affinity (eV) |
| --- | --- | --- |
| C[NH2+]C1(N)CCC1Cl | N | 9.774 |
| CNC1([NH3+])CCC1Cl | N | 9.560 |

CNC1(NC(=O)c2cncnc2)CCCCC1:

| ion formed | atom | proton affinity (eV) |
| --- | --- | --- |
| C[NH2+]C1(NC(=O)c2cncnc2)CCCCC1 | N | 10.007 |
| CNC1(NC(=O)c2cnc[nH+]c2)CCCCC1 | N | 9.317 |
| CNC1(NC(=[OH+])c2cncnc2)CCCCC1 | O | 9.165 |

CNC1(NC(C)=O)CC1:

| ion formed | atom | proton affinity (eV) |
| --- | --- | --- |
| C[NH2+]C1(NC(C)=O)CC1 | N | 9.877 |
| CNC1(NC(C)=[OH+])CC1 | O | 9.355 |

CNC1(NC)COCO1:

| ion formed | atom | proton affinity (eV) |
| --- | --- | --- |
| CNC1([NH2+]C)COCO1 | N | 9.814 |
| CNC1(NC)C[OH+]CO1 | O | 8.483 |